Vibrations, computed (isolated molecules, harmonic)

**CSc1cccc([C@H](O)C[P@](CC(F)F)c2nnno2)c1NO, C12H15F2N4O3PS**

Vibrational wavenumbers, cm⁻¹: 28, 36, 48, 49, 69, 71, 74, 75, 93, 118, 128, 145, 161, 171, 176, 186, 216, 221, 255, 261, 297, 324, 342, 379, 390, 399, 416, 442, 446, 483, 504, 529, 560, 562, 565, 587, 621, 665, 670, 718, 722, 729, 738, 774, 777, 813, 827, 840, 848, 893, 924, 934, 958, 986, 988, 998, 1004, 1011, 1023, 1044, 1087, 1094, 1101, 1114, 1144, 1173, 1190, 1212, 1225, 1232, 1249, 1258, 1264, 1278, 1307, 1336, 1358, 1374, 1408, 1408, 1425, 1451, 1452, 1460, 1467, 1476, 1478, 1495, 1496, 1503, 1512, 1625, 1634, 3044, 3048, 3051, 3052, 3099, 3124, 3138, 3149, 3160, 3172, 3195, 3209, 3452, 3536, 3765
Zero-point energy: 175.5 kcal/mol
Entropy at 298.15 K (vibrations below 60 cm^-1 counted as 60): 675.3 J/(mol K)
Rotational constants (GHz): 0.415, 0.122, 0.102

**COC(=O)CN(C)C(=O)CC(F)(F)F, C7H10F3NO3**

Vibrational wavenumbers, cm⁻¹: 24, 34, 43, 68, 75, 106, 136, 145, 163, 178, 251, 271, 307, 360, 365, 399, 450, 515, 533, 545, 571, 586, 640, 717, 734, 838, 869, 911, 952, 969, 1026, 1064, 1093, 1151, 1173, 1185, 1186, 1219, 1246, 1262, 1286, 1310, 1342, 1380, 1405, 1446, 1450, 1478, 1481, 1487, 1498, 1508, 1518, 1537, 1734, 1805, 3042, 3069, 3082, 3106, 3116, 3149, 3153, 3166, 3184, 3186
Zero-point energy: 113.3 kcal/mol
Entropy at 298.15 K (vibrations below 60 cm^-1 counted as 60): 515.3 J/(mol K)
Rotational constants (GHz): 1.849, 0.301, 0.289

**C=CCc1ccnc(O)c1, C8H9NO**

Vibrational wavenumbers, cm⁻¹: 24, 77, 142, 218, 258, 296, 394, 449, 466, 516, 531, 574, 616, 698, 759, 798, 844, 883, 919, 936, 941, 987, 990, 1011, 1021, 1121, 1127, 1174, 1219, 1235, 1290, 1315, 1327, 1338, 1370, 1458, 1481, 1490, 1526, 1624, 1669, 1693, 3037, 3084, 3143, 3156, 3182, 3204, 3205, 3238, 3787
Zero-point energy: 97.0 kcal/mol
Entropy at 298.15 K (vibrations below 60 cm^-1 counted as 60): 391.2 J/(mol K)
Rotational constants (GHz): 3.453, 0.748, 0.641

**F[C@H]1C[C@H]2CCCC[C@H]2CCCN1/C=N/c1cc2n[nH]nc2cn1, C17H23FN6**

Vibrational wavenumbers, cm⁻¹: 15, 18, 48, 63, 92, 105, 127, 160, 172, 212, 221, 230, 240, 247, 286, 292, 307, 358, 366, 376, 394, 409, 428, 445, 456, 476, 478, 522, 536, 553, 583, 631, 638, 641, 700, 708, 723, 749, 791, 794, 811, 817, 850, 859, 868, 873, 902, 927, 932, 936, 940, 947, 970, 996, 998, 1007, 1018, 1021, 1043, 1051, 1079, 1093, 1099, 1112, 1135, 1144, 1156, 1166, 1187, 1208, 1221, 1227, 1244, 1252, 1271, 1276, 1279, 1292, 1299, 1302, 1312, 1324, 1342, 1347, 1360, 1369, 1373, 1378, 1384, 1390, 1391, 1395, 1403, 1409, 1413, 1424, 1433, 1472, 1480, 1484, 1485, 1486, 1487, 1493, 1496, 1498, 1507, 1514, 1529, 1586, 1652, 1682, 2992, 3006, 3013, 3016, 3019, 3024, 3037, 3038, 3057, 3060, 3061, 3063, 3066, 3075, 3077, 3080, 3086, 3110, 3123, 3125, 3172, 3229, 3651
Zero-point energy: 251.4 kcal/mol
Entropy at 298.15 K (vibrations below 60 cm^-1 counted as 60): 598.7 J/(mol K)
Rotational constants (GHz): 0.545, 0.092, 0.092